# Calculated bond dissociation enthalpies (gas phase, 298.15 K, from a machine-learned potential, ±0.6 kcal/mol)

## CC(=O)CCC(=O)OC(=O)COc1ccccc1

bond: radicals formed | bond dissociation enthalpy (kcal/mol)
C-C: methyl radical, [CH3] + O=[C]CCC(=O)OC(=O)COc1ccccc1 | 86.5
C-C: acetyl radical, C[C]=O + [CH2]CC(=O)OC(=O)COc1ccccc1 | 84.3
C-C: [CH2]C(C)=O + [CH2]C(=O)OC(=O)COc1ccccc1 | 81.8
C-C: [CH2]CC(C)=O + O=[C]OC(=O)COc1ccccc1 | 93.6
C-O: CC(=O)CC[C]=O + [O]C(=O)COc1ccccc1 | 93.2
C-O: CC(=O)CCC([O])=O + O=[C]COc1ccccc1 | 91.2
C-C: CC(=O)CCC(=O)O[C]=O + [CH2]Oc1ccccc1 | 85.4
C-O: [CH2]C(=O)OC(=O)CCC(C)=O + phenoxy radical, [O]c1ccccc1 | 58.9
C-O: CC(=O)CCC(=O)OC(=O)C[O] + phenyl radical, [c]1ccccc1 | 102.2
C-H: [CH2]C(=O)CCC(=O)OC(=O)COc1ccccc1 + hydrogen atom, [H] | 96.5
C-H: CC(=O)[CH]CC(=O)OC(=O)COc1ccccc1 + hydrogen atom, [H] | 93.3
C-H: CC(=O)C[CH]C(=O)OC(=O)COc1ccccc1 + hydrogen atom, [H] | 92.8
C-H: CC(=O)CCC(=O)OC(=O)[CH]Oc1ccccc1 + hydrogen atom, [H] | 90.9
C-H: CC(=O)CCC(=O)OC(=O)COc1[c]cccc1 + hydrogen atom, [H] | 112.6
C-H: CC(=O)CCC(=O)OC(=O)COc1c[c]ccc1 + hydrogen atom, [H] | 112.2
C-H: CC(=O)CCC(=O)OC(=O)COc1cc[c]cc1 + hydrogen atom, [H] | 113.6

## C=C(C(C)C)C1CO1

C-C: C=[C]C1CO1 + isopropyl radical, C[CH]C | 97.2
C-C: C=C([CH]C)C1CO1 + methyl radical, [CH3] | 74.4
C-C: C=[C]C(C)C + [CH]1CO1 | 104.4
C-H: [CH]=C(C(C)C)C1CO1 + hydrogen atom, [H] | 112.6
C-H: C=C([C](C)C)C1CO1 + hydrogen atom, [H] | 85.3
C-H: [CH2]C(C)C(=C)C1CO1 + hydrogen atom, [H] | 101.3
C-H: C=C([C]1CO1)C(C)C + hydrogen atom, [H] | 93.8
C-H: C=C(C(C)C)C1[CH]O1 + hydrogen atom, [H] | 103.8